Geometry and vibrations (calculated, gas phase, Å, at the energy minimum):

CC(C)/C=C/[C@@H](S[C@H]1Cc2nsc(C#N)c21)c1nn[nH]c1Br, C14H14BrN5S2:

36
CC(C)/C=C/[C@@H](S[C@H]1Cc2nsc(C#N)c21)c1nn[nH]c1Br C14H14BrN5S2
N 1.652 5.446 -1.590
C -1.068 -1.036 0.393
S -0.722 1.490 -0.462
C 2.643 3.532 -0.247
H -2.044 -2.083 -1.119
H -3.437 -3.103 2.854
H -3.902 -2.510 0.505
C 3.487 2.796 0.621
C 0.478 2.252 -1.573
C 1.058 4.283 -1.696
C -2.737 -2.484 2.294
H -1.730 -2.725 2.638
C -0.085 3.521 -2.336
C -2.877 -2.754 0.804
H 4.091 -0.393 1.150
N 2.167 -0.660 -1.227
N 3.266 -0.507 0.583
H 0.886 1.489 -2.234
Br 1.500 0.100 2.683
N 4.188 2.206 1.332
H -2.940 -1.441 2.535
H -1.637 -4.527 0.782
H -0.957 -0.836 1.451
C -1.965 -1.919 -0.047
S 2.914 5.227 -0.545
C 1.273 -0.400 -0.230
N 3.374 -0.716 -0.731
C -2.648 -4.235 0.496
C 1.548 3.178 -0.989
H -0.062 3.443 -3.421
H -2.771 -4.442 -0.567
H -1.076 3.823 -2.005
H -3.353 -4.856 1.047
H -0.323 -0.608 -1.556
C 1.986 -0.289 0.941
C -0.178 -0.264 -0.532

Frequencies (harmonic, cm-1): 18, 23, 26, 40, 49, 64, 73, 84, 110, 125, 147, 152, 162, 212, 218, 242, 247, 252, 282, 292, 312, 324, 358, 389, 393, 420, 436, 443, 479, 484, 539, 562, 582, 599, 600, 650, 685, 691, 723, 759, 771, 779, 814, 848, 872, 879, 931, 944, 976, 978, 990, 999, 1006, 1038, 1077, 1100, 1102, 1124, 1144, 1157, 1178, 1191, 1200, 1210, 1221, 1229, 1234, 1250, 1311, 1325, 1337, 1346, 1374, 1383, 1388, 1406, 1423, 1463, 1496, 1498, 1500, 1508, 1511, 1519, 1579, 1586, 1714, 2274, 3009, 3031, 3034, 3079, 3082, 3095, 3106, 3110, 3114, 3118, 3124, 3145, 3184, 3635
Zero-point energy: 695.6 kJ/mol
Entropy at 298.15 K (vibrations below 60 cm^-1 counted as 60): 656.1 J/(mol K)
Rotational constants (GHz): 0.318, 0.135, 0.113

CC(C)/C=C/[C@@]1(C(N)=O)C[C@@H](P(C)C)CCN1, C13H25N2OP:

42
CC(C)/C=C/[C@@]1(C(N)=O)C[C@@H](P(C)C)CCN1 C13H25N2OP
H -1.573 -2.678 -2.380
C 2.301 2.588 3.061
C 1.843 1.138 3.228
H -0.960 -0.826 -4.700
H -3.488 1.695 0.567
C -2.070 -1.984 -0.409
C 0.940 0.997 4.443
H 2.034 0.891 -2.819
H 2.967 2.697 2.205
C -0.684 -0.164 0.494
C -0.329 -0.967 -1.884
H 1.863 0.726 1.074
H -0.330 -3.000 -1.175
P 0.942 -1.260 -3.197
H 1.465 1.326 5.339
H 1.095 -1.067 -0.273
H 0.046 1.613 4.335
C -1.058 -2.256 -1.515
H 2.828 2.932 3.950
H -0.704 0.197 2.651
C 0.324 -0.379 -0.634
H 0.421 -1.555 -5.542
O -1.282 1.904 -0.625
H 0.498 1.114 -3.677
C -0.170 -1.577 -4.627
H 0.797 0.574 -0.867
N -1.498 -1.356 0.784
H 1.931 0.499 -4.530
N -2.827 0.962 0.740
H -1.054 -0.243 -2.275
H 2.738 0.528 3.392
H -2.562 -2.904 -0.093
H 0.626 -0.036 4.594
H -0.908 -2.024 1.267
H -0.621 -2.565 -4.548
H -2.847 -1.319 -0.795
H -3.068 0.143 1.268
H 1.439 3.237 2.899
C -1.626 1.004 0.119
C 1.383 0.481 -3.588
C 1.217 0.668 1.945
C -0.037 0.244 1.797

Frequencies (harmonic, cm-1): 27, 37, 51, 64, 73, 85, 120, 129, 151, 185, 190, 201, 223, 241, 248, 259, 284, 289, 296, 306, 318, 327, 341, 380, 393, 429, 471, 480, 529, 541, 569, 609, 673, 691, 726, 736, 765, 782, 803, 826, 836, 855, 861, 872, 894, 921, 930, 964, 970, 977, 982, 990, 998, 1008, 1082, 1095, 1103, 1123, 1132, 1149, 1158, 1199, 1209, 1217, 1249, 1284, 1306, 1314, 1316, 1329, 1331, 1334, 1347, 1361, 1373, 1378, 1385, 1394, 1405, 1422, 1464, 1471, 1471, 1475, 1484, 1486, 1493, 1495, 1498, 1500, 1510, 1518, 1587, 1713, 1761, 3002, 3007, 3015, 3022, 3026, 3028, 3030, 3031, 3034, 3074, 3089, 3106, 3110, 3111, 3112, 3113, 3114, 3115, 3127, 3130, 3149, 3158, 3504, 3585, 3735
Zero-point energy: 971.1 kJ/mol
Entropy at 298.15 K (vibrations below 60 cm^-1 counted as 60): 607.0 J/(mol K)
Rotational constants (GHz): 0.616, 0.239, 0.210

CC(C)/C=C/[C@@]1(C(N)=O)C[C@H](P(C)C)CCN1, C13H25N2OP:

42
CC(C)/C=C/[C@@]1(C(N)=O)C[C@H](P(C)C)CCN1 C13H25N2OP
H -0.605 0.785 1.503
C -0.187 3.236 -1.364
C 1.745 -3.985 1.382
H -3.274 -0.172 -1.329
H -2.125 4.175 -1.583
C -0.742 1.916 -0.920
H -0.596 4.244 0.507
H -1.776 -0.221 2.342
H 0.644 5.030 -0.470
C -0.239 0.730 -1.258
N -1.725 -0.478 0.286
O -1.082 -1.657 -3.016
H 1.023 3.547 0.414
C 3.199 -1.867 2.487
C -0.815 -0.613 -0.859
C 0.251 4.062 -0.157
P 2.533 -2.408 0.862
C 0.084 -1.219 1.853
H 0.582 -0.929 2.779
H 2.476 -1.957 3.298
H -1.618 1.952 -0.278
C 0.316 -1.618 -0.598
H 0.684 3.047 -1.996
H 1.123 -3.880 2.271
H -1.521 3.433 -3.067
C -1.028 -0.219 1.549
H 0.625 0.675 -1.912
H 1.144 -4.390 0.568
C -1.614 -1.081 -2.087
C -1.229 3.996 -2.182
H -0.358 -2.207 2.014
H -3.463 -0.908 -2.896
H 2.535 -4.705 1.596
H 3.534 -0.832 2.418
H -0.842 4.964 -2.500
H 1.518 -0.286 0.567
C 1.069 -1.281 0.689
N -2.938 -0.787 -2.049
H 4.067 -2.481 2.729
H -0.128 -2.616 -0.515
H 0.985 -1.643 -1.457
H -2.230 -1.354 0.381

Frequencies (harmonic, cm-1): 26, 32, 47, 66, 69, 107, 120, 126, 155, 170, 189, 216, 225, 230, 238, 254, 262, 272, 285, 307, 346, 364, 368, 375, 404, 435, 444, 468, 485, 536, 576, 609, 641, 681, 726, 746, 764, 787, 821, 847, 853, 858, 877, 885, 892, 913, 932, 961, 964, 971, 974, 978, 1012, 1031, 1066, 1087, 1120, 1124, 1137, 1144, 1165, 1183, 1206, 1223, 1248, 1278, 1282, 1307, 1316, 1322, 1329, 1332, 1348, 1364, 1373, 1375, 1381, 1394, 1400, 1418, 1465, 1474, 1476, 1480, 1484, 1492, 1494, 1496, 1497, 1501, 1508, 1516, 1598, 1714, 1764, 2991, 3020, 3026, 3026, 3028, 3029, 3031, 3036, 3049, 3078, 3099, 3099, 3102, 3104, 3113, 3115, 3116, 3117, 3121, 3125, 3128, 3146, 3485, 3582, 3724
Zero-point energy: 970.7 kJ/mol
Entropy at 298.15 K (vibrations below 60 cm^-1 counted as 60): 606.8 J/(mol K)
Rotational constants (GHz): 0.553, 0.253, 0.206

CC(C)/C=C\[C@@]1(C(N)=O)C[C@H](P(C)C)CCN1, C13H25N2OP:

42
CC(C)/C=C\[C@@]1(C(N)=O)C[C@H](P(C)C)CCN1 C13H25N2OP
H 2.438 0.843 -1.811
C -1.085 -4.214 -0.090
N 2.933 0.626 -0.964
H -1.741 1.107 -0.782
H -1.681 -3.776 0.714
H -0.296 3.931 0.758
H -1.412 -5.241 -0.251
H -3.572 -2.942 -0.866
H -0.747 -0.730 -3.003
H 0.657 -2.015 0.267
H 0.503 1.942 -0.924
H 1.657 2.795 3.792
H -3.425 -4.338 -1.951
C 2.165 2.632 2.840
C 0.411 -1.359 -0.568
H 2.707 1.690 2.894
H 1.083 -1.608 -1.395
H -1.716 -1.408 -0.190
O 2.754 -0.322 1.085
H 1.701 2.430 0.771
C -1.068 0.874 -1.619
C 2.232 0.119 0.079
H -2.404 -0.599 -2.412
C 0.414 3.935 1.586
C -1.030 -1.556 -1.034
C -0.011 0.397 1.174
H -3.439 -2.714 -2.624
H 1.119 4.752 1.432
C 0.708 0.087 -0.125
H -1.254 1.603 -2.407
P -1.266 -3.281 -1.664
C -1.356 -0.530 -2.118
H -0.041 -4.244 0.215
H 3.930 0.515 -0.957
H -0.741 -0.330 1.508
H 2.879 3.443 2.696
C -3.101 -3.312 -1.779
N 0.339 0.990 -1.232
C 0.174 1.485 1.926
C 1.150 2.600 1.699
H -0.143 4.139 2.501
H -0.423 1.581 2.830

Frequencies (harmonic, cm-1): 33, 43, 51, 71, 81, 109, 116, 128, 156, 186, 193, 201, 218, 234, 238, 253, 271, 291, 307, 320, 333, 343, 359, 367, 394, 438, 449, 490, 514, 547, 625, 651, 675, 692, 727, 729, 756, 775, 780, 825, 847, 865, 869, 877, 896, 924, 936, 953, 964, 967, 977, 978, 997, 1039, 1076, 1100, 1113, 1133, 1140, 1145, 1161, 1170, 1201, 1210, 1241, 1274, 1285, 1312, 1316, 1323, 1332, 1347, 1349, 1371, 1382, 1383, 1395, 1399, 1416, 1437, 1465, 1471, 1476, 1479, 1485, 1491, 1493, 1495, 1496, 1508, 1513, 1519, 1586, 1698, 1760, 2975, 2996, 3021, 3023, 3025, 3028, 3029, 3032, 3048, 3081, 3087, 3098, 3098, 3102, 3108, 3110, 3110, 3122, 3127, 3128, 3130, 3160, 3497, 3576, 3724
Zero-point energy: 971.6 kJ/mol
Entropy at 298.15 K (vibrations below 60 cm^-1 counted as 60): 601.8 J/(mol K)
Rotational constants (GHz): 0.769, 0.227, 0.215

CC(C)/C=C/c1cc(NO)nnc1NC(=O)n1nnnc1NN, C11H16N10O2:

39
CC(C)/C=C/c1cc(NO)nnc1NC(=O)n1nnnc1NN C11H16N10O2
H 1.299 5.890 -1.198
C 0.138 4.216 0.245
H -0.072 5.677 -2.042
H 0.991 3.241 -1.298
N 0.804 5.235 -1.794
C 0.385 1.835 0.950
H -2.951 -2.397 -3.507
C 1.542 -2.649 2.618
C -0.757 -0.754 -3.365
H -1.581 -3.373 -2.979
C -1.567 -1.349 -2.213
N 1.266 -0.472 3.255
N 0.502 4.084 -1.045
H -0.070 1.572 2.897
O 1.501 -4.975 2.459
C -0.663 -1.644 -1.058
H -2.901 -3.029 -1.857
N -0.398 3.719 2.323
H 2.330 -3.921 3.917
H 0.005 -1.460 -3.699
H -1.403 -0.530 -4.213
H -2.304 -0.611 -1.887
N -0.213 5.333 0.850
C -0.685 -0.984 0.103
N 2.216 -3.838 2.914
H -0.256 0.163 -3.056
C 0.564 -0.256 2.158
N 1.741 -1.685 3.510
C 0.222 -1.251 1.220
H 0.544 -3.346 0.844
H 2.151 -5.442 1.929
N -0.534 4.970 2.128
H 0.084 -2.417 -1.222
N 0.103 1.076 2.034
C -2.297 -2.612 -2.662
N 0.034 3.190 1.130
H -1.393 -0.175 0.241
O 0.862 1.469 -0.100
C 0.762 -2.496 1.471

Frequencies (harmonic, cm-1): 19, 25, 30, 43, 58, 74, 84, 92, 116, 137, 147, 158, 170, 189, 215, 221, 227, 230, 251, 268, 294, 318, 331, 358, 372, 394, 415, 437, 453, 478, 495, 543, 551, 580, 607, 621, 628, 665, 688, 743, 754, 762, 773, 801, 828, 859, 876, 882, 920, 927, 933, 966, 976, 978, 994, 1003, 1023, 1061, 1094, 1130, 1134, 1153, 1171, 1181, 1209, 1219, 1227, 1255, 1267, 1292, 1310, 1328, 1345, 1362, 1371, 1379, 1392, 1401, 1403, 1420, 1425, 1466, 1483, 1494, 1496, 1509, 1517, 1540, 1554, 1593, 1633, 1642, 1706, 1707, 1793, 3029, 3030, 3038, 3102, 3108, 3118, 3120, 3124, 3160, 3226, 3473, 3527, 3557, 3564, 3616, 3822
Zero-point energy: 797.1 kJ/mol
Entropy at 298.15 K (vibrations below 60 cm^-1 counted as 60): 659.9 J/(mol K)
Rotational constants (GHz): 0.326, 0.151, 0.111